# Bonds broken and formed, calculated (isolated molecules, 298.15 K, bond dissociation enthalpies in kcal/mol, machine-learned potential, ±0.6 kcal/mol)

COC1CCCCC1Cc1ccccc1 + chlorine (ClCl) -> COC1CCCCC1Cl + chloromethylbenzene (ClCc1ccccc1)
Broken: C-C in COC1CCCCC1Cc1ccccc1 78.5, Cl-Cl in chlorine (ClCl) 57.8
Formed: C-Cl in COC1CCCCC1Cl 85.6, C-Cl in chloromethylbenzene (ClCc1ccccc1) 71.6
ΔH = 136.3 - 157.2 = -20.9 kcal/mol